Bond dissociation enthalpy by substituent, computed (gas phase, 298.15 K, machine-learned potential, ±0.5 kcal/mol)

substituent	molecule	product	bond dissociation enthalpy (kcal/mol)
trifluoromethyl	O=C1CC(c2ccccc2)CCN1C(F)(F)F	O=C1CC(c2ccccc2)C[CH]N1C(F)(F)F + [H]	93.7
bromo	O=C1CC(c2ccccc2)CCN1Br	O=C1CC(c2ccccc2)C[CH]N1Br + [H]	93.0
methyl	CN1CCC(c2ccccc2)CC1=O	CN1[CH]CC(c2ccccc2)CC1=O + [H]	90.7
formyl	O=CN1CCC(c2ccccc2)CC1=O	O=CN1[CH]CC(c2ccccc2)CC1=O + [H]	93.3
amino	NN1CCC(c2ccccc2)CC1=O	NN1[CH]CC(c2ccccc2)CC1=O + [H]	91.4
fluoro	O=C1CC(c2ccccc2)CCN1F	O=C1CC(c2ccccc2)C[CH]N1F + [H]	94.6
methoxycarbonyl	COC(=O)N1CCC(c2ccccc2)CC1=O	COC(=O)N1[CH]CC(c2ccccc2)CC1=O + [H]	94.3
cyano	N#CN1CCC(c2ccccc2)CC1=O	N#CN1[CH]CC(c2ccccc2)CC1=O + [H]	94.3

substituent	molecule	product	bond dissociation enthalpy (kcal/mol)
dimethylamino	CCCC(N)CN(C)C	CC[CH]C(N)CN(C)C + [H]	99.8
nitro	CCCC(N)C[N+](=O)[O-]	CC[CH]C(N)C[N+](=O)[O-] + [H]	99.9
aminomethyl	CCCC(N)CCN	CC[CH]C(N)CCN + [H]	99.2
vinyl	C=CCC(N)CCC	C=CCC(N)[CH]CC + [H]	100.0
methyl	CCCC(N)CC	CC[CH]C(N)CC + [H]	99.0
ethynyl	C#CCC(N)CCC	C#CCC(N)[CH]CC + [H]	99.7
methoxycarbonyl	CCCC(N)CC(=O)OC	CC[CH]C(N)CC(=O)OC + [H]	100.1
tert-butyl	CCCC(N)CC(C)(C)C	CC[CH]C(N)CC(C)(C)C + [H]	99.1

substituent	molecule	product	bond dissociation enthalpy (kcal/mol)
trimethylsilyl	CN(CBr)C(=O)C[Si](C)(C)C	C[N]CBr + C[Si](C)(C)C[C]=O	91.7
acetamido	CC(=O)NCC(=O)N(C)CBr	CC(=O)NC[C]=O + C[N]CBr	94.9
carboxy	CN(CBr)C(=O)CC(=O)O	C[N]CBr + O=[C]CC(=O)O	94.2
H	CC(=O)N(C)CBr	C[C]=O + C[N]CBr	92.4
methylthio	CSCC(=O)N(C)CBr	CSC[C]=O + C[N]CBr	93.1
methoxy	COCC(=O)N(C)CBr	COC[C]=O + C[N]CBr	92.4
tert-butyl	CN(CBr)C(=O)CC(C)(C)C	C[N]CBr + CC(C)(C)C[C]=O	91.4
aminomethyl	CN(CBr)C(=O)CCN	C[N]CBr + NCC[C]=O	93.5